Calculated positions (Å), relaxed positions (Å), forces (eV/Å, ±0.009) and work on the way back, half of force times distance (eV), distorted molecules. Atoms in the order of the SMILES, hydrogens last

**C=C[C@@H](N/C=C/OC(F)(F)F)c1ccccc1**

atom x y z x0 y0 z0 Fx Fy Fz work
C1 -0.443 -2.677 2.639 -0.438 -2.681 2.599 -0.746 -0.013 -1.573 0.030
C2 -0.978 -2.300 1.461 -0.993 -2.292 1.452 0.238 -0.346 0.836 -0.007
C3 -0.913 -0.939 0.859 -0.932 -0.908 0.863 -0.504 0.968 0.024 0.020
N4 -0.471 0.033 1.835 -0.479 0.053 1.846 0.126 -0.117 0.955 0.004
C5 -0.548 1.377 1.567 -0.583 1.405 1.566 -0.487 1.604 -0.732 0.031
C6 -0.829 1.941 0.359 -0.830 1.955 0.377 0.431 0.300 1.745 0.018
O7 -0.904 3.355 0.295 -0.904 3.354 0.309 0.355 -0.429 -0.030 0.000
C8 0.034 3.916 -0.508 0.008 3.925 -0.496 -1.358 1.387 0.605 0.028
F9 -0.051 3.515 -1.745 -0.065 3.472 -1.751 0.094 -0.929 -1.220 0.023
F10 1.255 3.755 -0.086 1.260 3.719 -0.082 1.050 -0.491 0.385 0.012
F11 -0.204 5.233 -0.539 -0.217 5.228 -0.508 -0.115 0.004 0.356 0.006
C12 -0.009 -0.942 -0.360 -0.027 -0.940 -0.359 0.345 -0.401 0.036 -0.003
C13 -0.599 -1.187 -1.602 -0.575 -1.156 -1.619 2.175 0.572 -0.293 0.037
C14 0.226 -1.232 -2.733 0.245 -1.228 -2.742 1.573 0.039 0.415 0.013
C15 1.648 -1.066 -2.613 1.619 -1.078 -2.608 -2.630 -0.134 2.628 0.046
C16 2.226 -0.860 -1.332 2.170 -0.860 -1.347 -2.731 -0.308 -1.189 0.085
C17 1.393 -0.806 -0.222 1.352 -0.796 -0.227 -0.863 0.046 -0.265 0.019
H18 -0.524 -3.700 2.927 -0.519 -3.707 2.926 -0.054 -0.447 0.292 0.001
H19 0.095 -2.019 3.266 0.126 -2.007 3.228 0.479 0.556 0.509 0.001
H20 -1.511 -3.023 0.861 -1.514 -3.016 0.837 0.053 -0.131 -0.062 0.000
H21 -1.933 -0.636 0.509 -1.940 -0.643 0.510 0.457 -0.341 0.076 0.000
H22 -0.772 -0.159 2.788 -0.784 -0.173 2.779 0.139 -0.167 -0.476 0.002
H23 -0.415 2.065 2.437 -0.415 2.061 2.410 -0.006 -0.759 -0.873 0.013
H24 -1.015 1.444 -0.556 -0.998 1.436 -0.553 -0.077 -0.402 -0.590 0.000
H25 -1.642 -1.226 -1.730 -1.648 -1.256 -1.727 -1.180 -0.216 0.078 0.007
H26 -0.204 -1.415 -3.707 -0.191 -1.390 -3.717 0.018 0.065 -0.042 0.001
H27 2.226 -1.136 -3.456 2.257 -1.123 -3.478 1.351 -0.045 -1.844 0.041
H28 3.244 -0.714 -1.229 3.238 -0.735 -1.239 1.869 0.189 0.148 -0.008
H29 1.799 -0.604 0.757 1.772 -0.618 0.754 -0.001 -0.054 0.102 0.000

Sum of the work: 0.420 eV. Energy above the relaxed shape: 0.419 eV

**C=Cc1cccc(-c2ccc(C)cc2)c1**

atom x y z x0 y0 z0 Fx Fy Fz work
C1 2.141 -3.850 0.990 2.166 -3.870 0.978 3.862 0.540 -2.275 0.057
C2 2.897 -2.995 0.215 2.879 -3.052 0.200 -2.456 -1.910 1.926 0.062
C3 2.553 -1.643 -0.155 2.518 -1.680 -0.185 -2.842 -3.013 1.458 0.084
C4 3.468 -0.907 -0.728 3.487 -0.861 -0.766 4.876 3.696 -3.370 0.195
C5 3.186 0.427 -1.107 3.187 0.448 -1.120 -0.359 -0.253 0.473 -0.006
C6 1.874 0.929 -0.880 1.912 0.954 -0.909 4.313 0.410 -1.150 0.104
C7 0.934 0.173 -0.335 0.918 0.150 -0.340 -0.994 -3.711 1.278 0.047
C8 -0.391 0.700 -0.150 -0.448 0.675 -0.129 -2.337 -1.855 -0.396 0.086
C9 -0.666 1.992 0.249 -0.658 1.992 0.280 4.016 1.286 0.814 0.029
C10 -1.866 2.453 0.494 -1.944 2.482 0.478 -5.577 1.578 -0.207 0.242
C11 -3.064 1.667 0.184 -3.061 1.674 0.276 0.378 3.782 2.489 0.128
C12 -4.471 2.230 0.529 -4.452 2.190 0.514 1.611 -1.244 -2.649 0.060
C13 -2.861 0.413 -0.161 -2.850 0.358 -0.138 1.709 -3.758 -1.255 0.098
C14 -1.514 -0.113 -0.359 -1.569 -0.135 -0.336 -1.157 -0.143 -0.187 0.031
C15 1.264 -1.197 0.006 1.237 -1.159 0.015 -1.590 2.090 0.428 0.063
H16 1.251 -3.612 1.399 1.224 -3.573 1.417 -2.746 1.017 1.257 0.068
H17 2.502 -4.834 1.223 2.521 -4.864 1.204 0.203 -0.241 -0.138 0.007
H18 3.779 -3.357 -0.204 3.829 -3.403 -0.188 1.502 -0.599 -0.419 0.048
H19 4.497 -1.330 -1.031 4.482 -1.254 -0.935 -1.701 0.651 0.861 0.079
H20 3.967 1.091 -1.511 3.945 1.072 -1.574 -0.530 -0.543 0.076 0.009
H21 1.700 1.919 -1.162 1.674 1.964 -1.212 -0.461 1.383 -0.353 0.046
H22 0.164 2.679 0.517 0.192 2.636 0.464 -0.335 -0.677 -0.368 0.020
H23 -2.095 3.492 0.846 -2.080 3.507 0.800 0.704 -1.026 -0.287 0.004
H24 -4.791 1.851 1.448 -4.829 1.855 1.482 -0.581 -0.601 1.414 0.034
H25 -4.450 3.292 0.558 -4.474 3.278 0.508 -0.122 0.836 -0.094 -0.002
H26 -5.113 1.851 -0.291 -5.139 1.830 -0.250 -0.079 0.512 0.655 0.009
H27 -3.698 -0.277 -0.289 -3.702 -0.285 -0.317 0.222 0.178 -0.141 0.001
H28 -1.426 -1.165 -0.736 -1.436 -1.151 -0.681 0.074 1.148 0.517 0.022
H29 0.509 -1.842 0.480 0.472 -1.780 0.463 0.397 0.468 -0.354 0.010

Sum of the work: 1.634 eV. Energy above the relaxed shape: 1.594 eV